Molecules relaxed and distorted, calculated positions (Å). Atoms in the order of the SMILES, hydrogens last

OB(O)C[SiH2]C(F)(F)F

2.455 eV higher:
atom x y z
O1 1.472 1.897 1.715
B2 1.253 0.989 0.745
O3 2.058 0.886 -0.464
C4 0.192 -0.117 1.250
Si5 -1.347 -0.274 0.204
C6 -1.042 -1.237 -1.502
F7 -0.753 -2.592 -1.020
F8 -2.001 -1.066 -2.459
F9 0.242 -0.843 -2.013
H10 2.138 2.671 1.247
H11 1.823 0.012 -0.902
H12 -0.319 -0.037 2.176
H13 0.663 -1.143 1.095
H14 -1.832 1.309 -0.362
H15 -2.517 -0.744 0.750

Relaxed:
atom x y z
O1 1.480 1.962 1.597
B2 1.252 0.917 0.756
O3 1.982 0.854 -0.393
C4 0.148 -0.130 1.166
Si5 -1.367 -0.115 0.096
C6 -0.968 -1.169 -1.468
F7 -0.767 -2.464 -1.158
F8 -1.933 -1.136 -2.397
F9 0.171 -0.757 -2.089
H10 2.151 2.554 1.248
H11 1.735 0.137 -0.980
H12 -0.162 0.058 2.195
H13 0.544 -1.149 1.127
H14 -1.735 1.220 -0.403
H15 -2.530 -0.781 0.703

COc1ccc(CC(=O)/C=C(\O)N(C)C)cc1

Relaxed:
atom x y z
C1 2.078 4.654 -0.635
O2 2.713 3.415 -0.384
C3 2.098 2.302 -0.870
C4 2.739 1.090 -0.603
C5 2.193 -0.096 -1.059
C6 0.999 -0.114 -1.788
C7 0.391 -1.412 -2.228
C8 -0.474 -2.123 -1.201
O9 -0.903 -3.267 -1.521
C10 -0.773 -1.511 0.029
C11 -1.583 -2.208 0.935
O12 -2.053 -3.391 0.624
N13 -1.916 -1.732 2.144
C14 -1.465 -0.419 2.559
C15 -2.858 -2.424 3.003
C16 0.377 1.100 -2.045
C17 0.912 2.309 -1.595
H18 1.084 4.686 -0.186
H19 2.707 5.410 -0.177
H20 1.997 4.848 -1.706
H21 3.663 1.105 -0.042
H22 2.696 -1.030 -0.843
H23 -0.237 -1.266 -3.108
H24 1.164 -2.125 -2.519
H25 -0.396 -0.531 0.254
H26 -1.668 -3.570 -0.328
H27 -0.389 -0.323 2.427
H28 -1.962 0.374 1.997
H29 -1.695 -0.299 3.613
H30 -3.776 -1.843 3.108
H31 -3.094 -3.389 2.575
H32 -2.418 -2.566 3.990
H33 -0.549 1.115 -2.606
H34 0.398 3.231 -1.818

3.305 eV higher:
atom x y z
C1 2.078 4.654 -0.635
O2 2.713 3.415 -0.384
C3 2.098 2.302 -0.870
C4 2.739 1.090 -0.603
C5 2.193 -0.096 -1.059
C6 0.999 -0.114 -1.788
C7 0.391 -1.412 -2.228
C8 -0.345 -1.781 -1.105
O9 -0.903 -3.267 -1.521
C10 -0.773 -1.511 0.029
C11 -1.583 -2.208 0.935
O12 -2.053 -3.391 0.624
N13 -1.916 -1.732 2.144
C14 -1.465 -0.419 2.559
C15 -2.858 -2.424 3.003
C16 0.377 1.100 -2.045
C17 0.912 2.309 -1.595
H18 1.084 4.686 -0.186
H19 2.707 5.410 -0.177
H20 1.997 4.848 -1.706
H21 3.663 1.105 -0.042
H22 2.696 -1.030 -0.843
H23 -0.237 -1.266 -3.108
H24 1.164 -2.125 -2.519
H25 -0.396 -0.531 0.254
H26 -1.668 -3.570 -0.328
H27 -0.389 -0.323 2.427
H28 -1.962 0.374 1.997
H29 -1.695 -0.299 3.613
H30 -3.776 -1.843 3.108
H31 -3.094 -3.389 2.575
H32 -2.418 -2.566 3.990
H33 -0.549 1.115 -2.606
H34 0.398 3.231 -1.818

COC(=O)C/C(=N\O)C1CCC1

2.077 eV higher:
atom x y z
C1 -0.557 -3.682 1.692
O2 -0.012 -3.323 0.546
C3 -0.370 -1.620 0.628
O4 -0.945 -1.099 1.547
C5 0.186 -0.891 -0.572
C6 -0.623 0.332 -0.898
N7 -1.795 0.254 -1.404
O8 -2.179 -1.088 -1.576
C9 -0.094 1.697 -0.633
C10 0.471 2.025 0.772
C11 1.541 2.901 0.083
C12 1.278 2.116 -1.221
H13 -0.098 -3.316 2.606
H14 -0.264 -4.707 1.497
H15 -1.637 -3.601 1.778
H16 0.211 -1.571 -1.419
H17 1.212 -0.612 -0.330
H18 -3.065 -1.000 -1.933
H19 -0.859 2.420 -0.912
H20 0.913 1.144 1.236
H21 -0.208 2.488 1.482
H22 1.211 3.934 -0.005
H23 2.549 2.884 0.488
H24 1.267 2.659 -2.163
H25 1.951 1.264 -1.310

Relaxed:
atom x y z
C1 -0.557 -3.682 1.692
O2 -0.095 -2.930 0.564
C3 -0.370 -1.620 0.628
O4 -0.945 -1.099 1.547
C5 0.186 -0.891 -0.572
C6 -0.623 0.332 -0.898
N7 -1.795 0.254 -1.404
O8 -2.179 -1.088 -1.576
C9 -0.094 1.697 -0.633
C10 0.471 2.025 0.772
C11 1.541 2.901 0.083
C12 1.278 2.116 -1.221
H13 -0.098 -3.316 2.606
H14 -0.264 -4.707 1.497
H15 -1.637 -3.601 1.778
H16 0.211 -1.571 -1.419
H17 1.212 -0.612 -0.330
H18 -3.065 -1.000 -1.933
H19 -0.859 2.420 -0.912
H20 0.913 1.144 1.236
H21 -0.208 2.488 1.482
H22 1.211 3.934 -0.005
H23 2.549 2.884 0.488
H24 1.267 2.659 -2.163
H25 1.951 1.264 -1.310

C=C[C@@H](C=O)N/C=C\c1ccc(C(F)(F)F)cc1

Relaxed:
atom x y z
C1 -3.799 -2.888 -2.057
C2 -2.807 -2.741 -1.181
C3 -2.640 -1.529 -0.308
C4 -2.958 -1.891 1.129
O5 -2.213 -1.671 2.050
N6 -1.304 -0.996 -0.371
C7 -0.925 -0.304 -1.503
C8 0.103 0.556 -1.638
C9 1.056 0.973 -0.613
C10 1.667 2.232 -0.730
C11 2.575 2.682 0.211
C12 2.902 1.873 1.299
C13 3.910 2.365 2.290
F14 3.943 1.619 3.397
F15 5.152 2.364 1.780
F16 3.658 3.627 2.669
C17 2.332 0.615 1.424
C18 1.419 0.169 0.475
H19 -3.895 -3.782 -2.653
H20 -4.537 -2.109 -2.202
H21 -2.058 -3.513 -1.051
H22 -3.408 -0.793 -0.597
H23 -3.939 -2.369 1.279
H24 -0.970 -0.657 0.519
H25 -1.538 -0.516 -2.370
H26 0.211 1.017 -2.610
H27 1.410 2.862 -1.571
H28 3.027 3.658 0.110
H29 2.599 -0.019 2.256
H30 1.025 -0.833 0.565

7.418 eV higher:
atom x y z
C1 -3.809 -3.011 -1.990
C2 -2.712 -2.693 -1.113
C3 -2.614 -1.542 -0.282
C4 -2.933 -1.883 1.136
O5 -2.284 -1.593 2.134
N6 -1.273 -0.839 -0.520
C7 -1.046 -0.336 -1.566
C8 0.088 0.544 -1.525
C9 1.080 0.906 -0.619
C10 1.609 2.336 -0.688
C11 2.557 2.579 0.313
C12 2.951 1.887 1.191
C13 3.999 2.430 2.353
F14 3.829 1.707 3.396
F15 5.201 2.421 1.806
F16 3.621 3.596 2.640
C17 2.397 0.684 1.464
C18 1.422 0.257 0.466
H19 -3.876 -3.965 -2.791
H20 -4.529 -2.170 -2.225
H21 -1.996 -3.443 -0.958
H22 -3.463 -0.779 -0.549
H23 -3.944 -2.268 1.444
H24 -0.853 -0.658 0.524
H25 -1.468 -0.588 -2.454
H26 0.173 1.003 -2.586
H27 1.341 2.946 -1.689
H28 3.068 3.684 0.116
H29 2.618 0.015 2.305
H30 1.004 -0.805 0.676

CP(C)c1cccc(C[S@@](C)=O)c1

Relaxed:
atom x y z
C1 2.876 -0.805 0.572
P2 2.120 0.181 1.927
C3 1.475 -1.195 2.959
C4 0.584 0.727 1.085
C5 0.319 2.095 1.009
C6 -0.810 2.563 0.341
C7 -1.678 1.665 -0.263
C8 -1.436 0.290 -0.192
C9 -2.327 -0.677 -0.898
S10 -1.536 -1.478 -2.344
C11 -0.999 0.014 -3.183
O12 -0.304 -2.143 -1.854
C13 -0.309 -0.166 0.488
H14 3.229 -0.134 -0.209
H15 2.177 -1.518 0.134
H16 3.737 -1.344 0.969
H17 2.318 -1.686 3.445
H18 0.927 -1.937 2.378
H19 0.823 -0.795 3.734
H20 1.002 2.793 1.476
H21 -1.010 3.624 0.291
H22 -2.553 2.027 -0.789
H23 -3.240 -0.209 -1.266
H24 -2.596 -1.526 -0.272
H25 -1.862 0.636 -3.419
H26 -0.297 0.544 -2.543
H27 -0.509 -0.310 -4.097
H28 -0.122 -1.231 0.520

4.580 eV higher:
atom x y z
C1 2.828 -0.748 0.627
P2 2.075 0.107 1.954
C3 1.463 -1.276 2.878
C4 0.634 0.656 1.109
C5 0.261 2.043 1.055
C6 -0.798 2.627 0.344
C7 -1.555 1.725 -0.314
C8 -1.371 0.206 -0.183
C9 -2.265 -0.665 -0.945
S10 -1.548 -1.424 -2.450
C11 -1.025 -0.035 -3.212
O12 -0.173 -2.053 -1.788
C13 -0.288 -0.279 0.490
H14 3.142 -0.175 -0.203
H15 2.161 -1.517 0.155
H16 3.768 -1.422 0.960
H17 2.234 -1.698 3.339
H18 0.886 -1.892 2.451
H19 0.679 -0.865 3.813
H20 1.030 2.771 1.406
H21 -0.924 3.674 0.243
H22 -2.519 2.043 -0.746
H23 -3.340 -0.155 -1.284
H24 -2.526 -1.481 -0.212
H25 -1.758 0.557 -3.370
H26 -0.299 0.544 -2.448
H27 -0.563 -0.375 -4.014
H28 -0.151 -1.224 0.436

C=C[C@@H](N/C=C/[S@@](C)=O)C(N)=O

Relaxed:
atom x y z
C1 -0.270 0.439 2.380
C2 -0.939 0.669 1.251
C3 -0.349 1.371 0.059
N4 -0.596 0.668 -1.169
C5 0.156 -0.416 -1.524
C6 1.008 -1.099 -0.741
S7 1.878 -2.454 -1.464
C8 1.108 -3.758 -0.493
O9 1.366 -2.617 -2.847
C10 -0.925 2.787 -0.112
N11 -0.984 3.518 1.021
O12 -1.250 3.211 -1.204
H13 0.770 0.728 2.482
H14 -0.735 -0.051 3.222
H15 -1.971 0.357 1.144
H16 0.731 1.497 0.228
H17 -0.913 1.276 -1.910
H18 0.024 -0.760 -2.543
H19 1.241 -0.864 0.287
H20 1.548 -4.701 -0.811
H21 1.306 -3.585 0.563
H22 0.039 -3.737 -0.700
H23 -0.862 3.084 1.916
H24 -1.378 4.440 0.965

7.185 eV higher:
atom x y z
C1 -0.278 0.357 2.398
C2 -0.900 0.653 1.350
C3 -0.366 1.340 0.004
N4 -0.593 0.573 -1.080
C5 0.133 -0.454 -1.474
C6 1.053 -1.146 -0.808
S7 1.775 -2.573 -1.476
C8 0.979 -3.708 -0.410
O9 1.471 -2.549 -2.911
C10 -0.793 2.841 -0.156
N11 -0.931 3.512 0.996
O12 -1.205 3.218 -1.252
H13 0.894 0.727 2.370
H14 -0.745 -0.062 3.206
H15 -1.936 0.470 1.118
H16 0.911 1.599 0.247
H17 -0.912 1.276 -2.011
H18 0.110 -0.618 -2.590
H19 1.305 -0.817 0.300
H20 1.630 -4.637 -0.822
H21 1.379 -3.552 0.574
H22 0.242 -3.588 -0.565
H23 -0.849 3.083 1.880
H24 -1.475 4.412 1.047